Computed bond dissociation enthalpies of SC=CCBr (isolated molecules, 298.15 K, ±1.7 kJ/mol):

bond: radicals formed; bond dissociation enthalpy (kJ/mol)
- C-Br: [CH2]C=CS + bromine atom ([Br]); 225
- S-H: [S]C=CCBr + hydrogen atom ([H]); 338
- C-H: SC=C[CH]Br + hydrogen atom ([H]); 350
- C-S: sulfanyl radical ([SH]) + [CH]=CCBr; 366
- C-C: [CH]=CS + [CH2]Br; 423
- C-H: S[C]=CCBr + hydrogen atom ([H]); 441
- C-H: SC=[C]CBr + hydrogen atom ([H]); 452